Deprotonation enthalpies of C=C(C)CC(=O)NCCCl, calculated (gas phase, 298.15 K, ±2 kJ/mol)

ion formed: atom, deprotonation enthalpy (kJ/mol)
- C=C(C)CC(=O)[N-]CCCl: N, 1471
- C=C(C)[CH-]C(=O)NCCCl: C, 1503